## Calculated geometry and vibrations (isolated molecules, Å, at the energy minimum)

### CC(C)c1cccc(CCC=O)c1, C12H16O

Frequencies (harmonic, cm-1): 25, 41, 63, 108, 127, 160, 176, 227, 236, 264, 304, 308, 339, 369, 468, 470, 527, 565, 619, 674, 696, 720, 749, 809, 864, 876, 919, 929, 932, 935, 958, 974, 990, 1016, 1032, 1076, 1098, 1111, 1141, 1166, 1184, 1200, 1213, 1245, 1267, 1314, 1346, 1351, 1366, 1380, 1390, 1402, 1421, 1421, 1452, 1480, 1489, 1493, 1498, 1510, 1513, 1528, 1636, 1656, 1781, 2926, 3018, 3031, 3033, 3033, 3056, 3065, 3106, 3108, 3110, 3114, 3116, 3164, 3172, 3184, 3195
Zero-point energy: 157.3 kcal/mol
Entropy at 298.15 K (vibrations below 60 cm^-1 counted as 60): 478.3 J/(mol K)
Rotational constants (GHz): 1.047, 0.589, 0.432

29
CC(C)c1cccc(CCC=O)c1
H -1.343 -3.794 1.193
H -1.689 -2.339 2.138
H -1.255 3.266 -0.396
H 0.909 1.585 -3.748
H 1.757 -2.469 -0.453
H 0.957 2.901 -1.694
O -0.574 0.467 -2.994
H 1.744 1.717 2.899
H 0.147 -2.391 -1.166
C 0.720 -2.773 -0.320
H -0.993 -0.379 -0.629
C 1.045 -0.130 2.059
C -0.290 1.459 0.194
C 0.487 2.047 1.194
H 1.565 -0.744 2.783
C -1.285 -2.705 1.195
C -0.393 0.071 0.152
H 0.759 -2.653 1.814
H -1.864 1.830 -1.210
C -0.960 2.318 -0.846
H -0.413 3.446 -2.628
C 1.149 1.256 2.123
C 0.158 -2.244 0.998
C -0.041 2.606 -2.031
H -1.920 -2.334 0.390
H 0.674 -3.862 -0.346
H 0.565 3.126 1.246
C 0.271 -0.739 1.075
C 0.114 1.460 -2.991

### CC(C)c1cccc(CCCl)c1, C11H15Cl

Frequencies (harmonic, cm-1): 27, 36, 79, 82, 129, 177, 235, 248, 265, 274, 304, 326, 365, 467, 468, 560, 574, 627, 719, 721, 774, 776, 818, 883, 914, 922, 934, 943, 974, 994, 1012, 1017, 1065, 1091, 1109, 1140, 1152, 1167, 1188, 1209, 1259, 1277, 1297, 1322, 1344, 1351, 1361, 1383, 1402, 1421, 1478, 1491, 1493, 1497, 1504, 1509, 1513, 1528, 1636, 1655, 3031, 3033, 3036, 3056, 3089, 3104, 3105, 3110, 3115, 3118, 3153, 3155, 3169, 3175, 3198
Zero-point energy: 146.0 kcal/mol
Entropy at 298.15 K (vibrations below 60 cm^-1 counted as 60): 468.7 J/(mol K)
Rotational constants (GHz): 1.332, 0.368, 0.315

27
CC(C)c1cccc(CCCl)c1
C -2.217 -0.126 -1.326
H -1.689 -0.700 2.537
C -2.086 -0.323 0.045
H 0.976 0.783 2.439
H -0.608 1.538 2.614
Cl 3.207 1.997 -3.420
H -3.201 -0.102 -1.775
H -2.968 -0.452 0.659
C -0.827 -0.363 0.642
H 0.949 2.284 -2.846
H 1.243 -0.128 -3.407
H 2.256 -0.337 -1.984
H -1.191 0.181 -3.187
C 1.410 0.219 -2.387
C 0.182 -0.004 -1.545
C 0.296 -0.200 -0.171
C -0.039 0.630 2.807
C 0.107 -1.851 2.436
H 1.979 2.071 -1.421
H -0.350 -2.721 1.965
H 1.286 -0.233 0.270
H 0.016 0.480 3.886
H 1.130 -1.769 2.067
C 1.757 1.697 -2.417
C -0.682 -0.579 2.130
C -1.089 0.034 -2.119
H 0.153 -2.024 3.511

### CC(C)c1cccc(CCS(C)(=O)=O)c1, C12H18O2S

Frequencies (harmonic, cm-1): 28, 40, 52, 66, 129, 134, 169, 202, 209, 235, 245, 264, 297, 305, 328, 338, 369, 421, 463, 467, 483, 508, 539, 567, 638, 675, 715, 720, 749, 810, 849, 898, 921, 924, 934, 943, 951, 975, 976, 992, 994, 1017, 1040, 1093, 1108, 1141, 1145, 1171, 1179, 1188, 1214, 1229, 1268, 1306, 1334, 1347, 1351, 1352, 1367, 1370, 1390, 1404, 1423, 1448, 1461, 1462, 1478, 1489, 1493, 1498, 1510, 1514, 1529, 1636, 1656, 3030, 3034, 3035, 3049, 3058, 3060, 3107, 3110, 3110, 3112, 3117, 3122, 3163, 3164, 3174, 3178, 3178, 3197
Zero-point energy: 176.0 kcal/mol
Entropy at 298.15 K (vibrations below 60 cm^-1 counted as 60): 524.2 J/(mol K)
Rotational constants (GHz): 0.843, 0.364, 0.309

33
CC(C)c1cccc(CCS(C)(=O)=O)c1
C -0.818 -0.912 -2.416
O 2.321 -2.804 2.638
H -0.342 1.035 -3.188
C -1.366 3.305 -0.259
H 3.126 -0.945 0.698
H 2.443 -2.386 -0.100
C -0.220 2.541 -0.919
C -0.547 0.449 -2.301
H -0.831 -1.378 -3.391
H -1.280 -2.728 -1.372
S 1.451 -1.877 1.972
H -2.100 -2.562 1.102
C -0.035 -2.774 1.554
H -0.769 0.745 1.061
H -1.138 4.370 -0.217
C 1.084 2.747 -0.149
H 0.226 -3.456 0.744
H -0.214 -3.369 2.451
O 1.068 -0.656 2.627
H -2.296 3.172 -0.810
C -1.072 -1.669 -1.281
H 1.002 2.352 0.865
H 1.554 -0.823 -0.150
C -1.242 -1.898 1.222
H 1.323 3.808 -0.079
H 1.914 2.241 -0.641
H -1.442 -1.249 2.073
H -1.526 2.958 0.762
C 2.210 -1.467 0.430
C -0.800 0.294 0.077
C -1.056 -1.070 -0.020
H -0.086 2.937 -1.929
C -0.538 1.070 -1.054

### CC(C)c1cccc(CC[N+](=O)[O-])c1, C11H15NO2

Frequencies (harmonic, cm-1): 20, 34, 42, 61, 112, 141, 162, 231, 235, 262, 304, 314, 347, 379, 463, 469, 486, 537, 566, 618, 642, 696, 716, 722, 808, 856, 880, 919, 922, 928, 934, 975, 981, 992, 999, 1018, 1065, 1097, 1112, 1141, 1167, 1186, 1203, 1215, 1252, 1266, 1315, 1347, 1351, 1363, 1373, 1387, 1404, 1414, 1423, 1478, 1482, 1487, 1492, 1498, 1510, 1513, 1530, 1613, 1638, 1657, 3032, 3033, 3035, 3062, 3092, 3106, 3111, 3115, 3118, 3119, 3167, 3170, 3171, 3174, 3198
Zero-point energy: 153.6 kcal/mol
Entropy at 298.15 K (vibrations below 60 cm^-1 counted as 60): 491.3 J/(mol K)
Rotational constants (GHz): 0.917, 0.516, 0.399

29
CC(C)c1cccc(CC[N+](=O)[O-])c1
H 2.658 -1.768 0.571
H 2.656 2.737 0.804
C 1.619 -1.573 0.339
H 2.920 0.350 1.401
C 2.009 1.980 0.361
H -2.117 -0.864 -2.798
C -2.585 -0.222 -2.059
N -1.875 1.092 -2.157
C 1.074 -0.328 0.642
C -0.270 -0.100 0.339
H 2.409 1.713 -0.616
H -1.089 -3.091 -1.021
C 0.844 -2.565 -0.254
H 1.281 -3.528 -0.478
O -1.040 1.224 -3.036
H 0.380 1.574 2.569
C -1.056 -1.080 -0.263
H -3.076 -1.694 -0.621
H 2.026 1.897 3.109
C -0.487 -2.319 -0.559
C 1.915 0.757 1.272
O -2.186 1.953 -1.346
H -2.928 -0.071 0.044
H -3.618 -0.013 -2.331
C -2.480 -0.782 -0.648
C 1.381 1.149 2.649
H 1.026 2.426 0.208
H -0.717 0.860 0.566
H 1.328 0.285 3.311

### CCCCc1cccc(-c2ccccc2)c1, C16H18

Frequencies (harmonic, cm-1): 20, 44, 68, 76, 90, 112, 169, 216, 244, 264, 273, 304, 333, 404, 413, 435, 491, 507, 543, 622, 625, 642, 710, 718, 721, 752, 772, 812, 835, 845, 860, 900, 918, 926, 938, 951, 990, 994, 1005, 1011, 1018, 1019, 1045, 1069, 1076, 1093, 1101, 1126, 1132, 1172, 1186, 1201, 1216, 1229, 1269, 1296, 1316, 1324, 1332, 1338, 1346, 1358, 1369, 1406, 1417, 1456, 1488, 1488, 1496, 1502, 1508, 1516, 1518, 1541, 1621, 1635, 1650, 1656, 3016, 3025, 3033, 3034, 3054, 3073, 3082, 3107, 3114, 3167, 3168, 3177, 3180, 3184, 3190, 3197, 3199, 3208
Zero-point energy: 184.8 kcal/mol
Entropy at 298.15 K (vibrations below 60 cm^-1 counted as 60): 506.6 J/(mol K)
Rotational constants (GHz): 0.902, 0.279, 0.230

34
CCCCc1cccc(-c2ccccc2)c1
H -2.990 -2.775 -0.781
H -0.800 2.476 -2.503
C -2.310 -0.092 -0.884
C -1.561 -4.400 1.827
C -2.439 -4.135 0.781
H 1.633 1.788 -2.836
C 1.606 1.439 -1.802
C -0.441 -2.310 1.395
H 1.255 3.388 -0.954
H -3.296 -0.456 -0.630
C -0.904 1.566 -1.925
H 1.174 1.766 0.933
H 2.640 3.012 2.522
C -2.168 1.078 -1.621
H -1.655 -5.312 2.399
H 0.964 -0.831 -0.452
H 2.855 1.359 0.661
C 0.082 -0.284 -0.765
H 0.119 -3.674 2.949
H -3.047 1.612 -1.954
C 2.551 3.325 1.483
C -0.562 -3.482 2.132
C 0.239 0.888 -1.499
H 1.824 4.137 1.439
H 3.516 3.728 1.171
H 2.949 3.011 -1.210
H 2.347 0.640 -1.715
C -1.316 -2.034 0.341
H 0.325 -1.590 1.652
C -2.317 -2.963 0.045
C 2.127 2.172 0.586
H -3.215 -4.846 0.532
C 1.998 2.590 -0.871
C -1.182 -0.789 -0.446

### CCCCc1cccc(C(N)=O)c1, C11H15NO

Frequencies (harmonic, cm-1): 22, 48, 70, 78, 138, 156, 187, 236, 248, 281, 348, 380, 389, 416, 438, 505, 508, 552, 603, 630, 707, 715, 749, 765, 817, 838, 862, 913, 934, 947, 952, 996, 1014, 1018, 1076, 1090, 1106, 1125, 1134, 1137, 1189, 1229, 1240, 1270, 1315, 1333, 1339, 1344, 1366, 1386, 1407, 1417, 1475, 1490, 1496, 1502, 1508, 1516, 1522, 1625, 1634, 1656, 1758, 3018, 3026, 3034, 3035, 3056, 3074, 3084, 3108, 3115, 3173, 3185, 3186, 3202, 3597, 3729
Zero-point energy: 151.2 kcal/mol
Entropy at 298.15 K (vibrations below 60 cm^-1 counted as 60): 475.9 J/(mol K)
Rotational constants (GHz): 1.312, 0.420, 0.368

28
CCCCc1cccc(C(N)=O)c1
C -1.751 0.562 -1.977
H 1.619 -0.400 -2.103
C 1.164 -0.817 1.706
C -1.225 1.694 -1.108
H 2.132 -2.728 1.447
H -1.307 0.639 -2.974
H 0.606 2.603 -0.434
H 2.437 -2.440 -0.981
H -3.727 0.479 -1.103
N 1.777 -1.777 3.850
C -3.268 0.582 -2.086
C 0.956 -0.910 3.184
H 0.191 1.075 1.657
O 0.094 -0.271 3.757
C 1.956 -1.664 -0.403
H 0.737 1.801 -1.991
H -1.561 2.649 -1.520
H 1.726 -1.739 4.853
H 2.653 -2.044 3.442
H -3.636 -0.229 -2.713
C 0.302 1.716 -0.993
C 1.796 -1.818 0.968
H -1.660 1.615 -0.108
H -1.423 -0.396 -1.567
C 0.689 0.321 1.061
C 1.490 -0.515 -1.035
H -3.615 1.522 -2.516
C 0.849 0.491 -0.313